# Bond strengths, calculated (isolated molecules, 298.15 K, some bonds left out, ±3 kJ/mol)

## CC(=O)Nc1cccc(C=CCCO)c1

{"bond": "C-C", "radicals_formed": "CC(=O)Nc1c[c]ccc1 + [CH]=CCCO", "bond_dissociation_enthalpy_kj_per_mol": 489}
{"bond": "C-N", "radicals_formed": "CC([NH])=O + OCCC=Cc1c[c]ccc1", "bond_dissociation_enthalpy_kj_per_mol": 459}
{"bond": "C-H", "radicals_formed": "CC(=O)Nc1[c]c(C=CCCO)ccc1 + [H] (hydrogen atom)", "bond_dissociation_enthalpy_kj_per_mol": 456}
{"bond": "C-H", "radicals_formed": "CC(=O)Nc1cccc(C=[C]CCO)c1 + [H] (hydrogen atom)", "bond_dissociation_enthalpy_kj_per_mol": 446}
{"bond": "O-H", "radicals_formed": "CC(=O)Nc1cccc(C=CCC[O])c1 + [H] (hydrogen atom)", "bond_dissociation_enthalpy_kj_per_mol": 443}
{"bond": "C-H", "radicals_formed": "CC(=O)Nc1cccc([C]=CCCO)c1 + [H] (hydrogen atom)", "bond_dissociation_enthalpy_kj_per_mol": 441}
{"bond": "C-C", "radicals_formed": "[CH]=Cc1cccc(NC(C)=O)c1 + [CH2]CO", "bond_dissociation_enthalpy_kj_per_mol": 427}
{"bond": "C-H", "radicals_formed": "[CH2]C(=O)Nc1cccc(C=CCCO)c1 + [H] (hydrogen atom)", "bond_dissociation_enthalpy_kj_per_mol": 405}
{"bond": "C-O", "radicals_formed": "[CH2]CC=Cc1cccc(NC(C)=O)c1 + [OH] (hydroxyl radical)", "bond_dissociation_enthalpy_kj_per_mol": 400}
{"bond": "N-H", "radicals_formed": "CC(=O)[N]c1cccc(C=CCCO)c1 + [H] (hydrogen atom)", "bond_dissociation_enthalpy_kj_per_mol": 398}
{"bond": "C-H", "radicals_formed": "CC(=O)Nc1cccc(C=CC[CH]O)c1 + [H] (hydrogen atom)", "bond_dissociation_enthalpy_kj_per_mol": 391}
{"bond": "C-C", "radicals_formed": "[CH3] (methyl radical) + O=[C]Nc1cccc(C=CCCO)c1", "bond_dissociation_enthalpy_kj_per_mol": 368}
{"bond": "C-H", "radicals_formed": "CC(=O)Nc1cccc(C=C[CH]CO)c1 + [H] (hydrogen atom)", "bond_dissociation_enthalpy_kj_per_mol": 349}
{"bond": "C-N", "radicals_formed": "C[C]=O (acetyl radical) + [NH]c1cccc(C=CCCO)c1", "bond_dissociation_enthalpy_kj_per_mol": 347}
{"bond": "C-C", "radicals_formed": "[CH2]C=Cc1cccc(NC(C)=O)c1 + [CH2]O", "bond_dissociation_enthalpy_kj_per_mol": 286}

## CC(=O)Nc1cccc(C=CCOC(C)=O)c1

{"bond": "C-C", "radicals_formed": "CC(=O)Nc1c[c]ccc1 + [CH]=CCOC(C)=O", "bond_dissociation_enthalpy_kj_per_mol": 490}
{"bond": "C-H", "radicals_formed": "CC(=O)Nc1[c]ccc(C=CCOC(C)=O)c1 + [H] (hydrogen atom)", "bond_dissociation_enthalpy_kj_per_mol": 474}
{"bond": "C-H", "radicals_formed": "CC(=O)Nc1cc[c]c(C=CCOC(C)=O)c1 + [H] (hydrogen atom)", "bond_dissociation_enthalpy_kj_per_mol": 473}
{"bond": "C-H", "radicals_formed": "CC(=O)Nc1c[c]cc(C=CCOC(C)=O)c1 + [H] (hydrogen atom)", "bond_dissociation_enthalpy_kj_per_mol": 472}
{"bond": "C-H", "radicals_formed": "CC(=O)Nc1[c]c(C=CCOC(C)=O)ccc1 + [H] (hydrogen atom)", "bond_dissociation_enthalpy_kj_per_mol": 461}
{"bond": "C-N", "radicals_formed": "CC([NH])=O + CC(=O)OCC=Cc1c[c]ccc1", "bond_dissociation_enthalpy_kj_per_mol": 459}
{"bond": "C-H", "radicals_formed": "CC(=O)Nc1cccc(C=[C]COC(C)=O)c1 + [H] (hydrogen atom)", "bond_dissociation_enthalpy_kj_per_mol": 459}
{"bond": "C-H", "radicals_formed": "CC(=O)Nc1cccc([C]=CCOC(C)=O)c1 + [H] (hydrogen atom)", "bond_dissociation_enthalpy_kj_per_mol": 434}
{"bond": "C-C", "radicals_formed": "[CH]=Cc1cccc(NC(C)=O)c1 + [CH2]OC(C)=O", "bond_dissociation_enthalpy_kj_per_mol": 419}
{"bond": "C-O", "radicals_formed": "CC(=O)Nc1cccc(C=CC[O])c1 + C[C]=O (acetyl radical)", "bond_dissociation_enthalpy_kj_per_mol": 419}
{"bond": "C-H", "radicals_formed": "[CH2]C(=O)OCC=Cc1cccc(NC(C)=O)c1 + [H] (hydrogen atom)", "bond_dissociation_enthalpy_kj_per_mol": 412}
{"bond": "C-H", "radicals_formed": "[CH2]C(=O)Nc1cccc(C=CCOC(C)=O)c1 + [H] (hydrogen atom)", "bond_dissociation_enthalpy_kj_per_mol": 410}
{"bond": "N-H", "radicals_formed": "CC(=O)[N]c1cccc(C=CCOC(C)=O)c1 + [H] (hydrogen atom)", "bond_dissociation_enthalpy_kj_per_mol": 403}
{"bond": "C-C", "radicals_formed": "CC(=O)Nc1cccc(C=CCO[C]=O)c1 + [CH3] (methyl radical)", "bond_dissociation_enthalpy_kj_per_mol": 393}
{"bond": "C-C", "radicals_formed": "[CH3] (methyl radical) + CC(=O)OCC=Cc1cccc(N[C]=O)c1", "bond_dissociation_enthalpy_kj_per_mol": 368}
{"bond": "C-N", "radicals_formed": "C[C]=O (acetyl radical) + CC(=O)OCC=Cc1cccc([NH])c1", "bond_dissociation_enthalpy_kj_per_mol": 347}
{"bond": "C-H", "radicals_formed": "CC(=O)Nc1cccc(C=C[CH]OC(C)=O)c1 + [H] (hydrogen atom)", "bond_dissociation_enthalpy_kj_per_mol": 341}
{"bond": "C-O", "radicals_formed": "[CH2]C=Cc1cccc(NC(C)=O)c1 + CC([O])=O", "bond_dissociation_enthalpy_kj_per_mol": 289}

## CC(=O)Nc1cccc(C=CCS(C)(=O)=O)c1

{"bond": "C-C", "radicals_formed": "CC(=O)Nc1c[c]ccc1 + [CH]=CCS(C)(=O)=O", "bond_dissociation_enthalpy_kj_per_mol": 493}
{"bond": "C-H", "radicals_formed": "CC(=O)Nc1[c]ccc(C=CCS(C)(=O)=O)c1 + [H] (hydrogen atom)", "bond_dissociation_enthalpy_kj_per_mol": 474}
{"bond": "C-H", "radicals_formed": "CC(=O)Nc1cc[c]c(C=CCS(C)(=O)=O)c1 + [H] (hydrogen atom)", "bond_dissociation_enthalpy_kj_per_mol": 473}
{"bond": "C-H", "radicals_formed": "CC(=O)Nc1c[c]cc(C=CCS(C)(=O)=O)c1 + [H] (hydrogen atom)", "bond_dissociation_enthalpy_kj_per_mol": 473}
{"bond": "C-N", "radicals_formed": "CC([NH])=O + CS(=O)(=O)CC=Cc1c[c]ccc1", "bond_dissociation_enthalpy_kj_per_mol": 461}
{"bond": "C-H", "radicals_formed": "CC(=O)Nc1[c]c(C=CCS(C)(=O)=O)ccc1 + [H] (hydrogen atom)", "bond_dissociation_enthalpy_kj_per_mol": 460}
{"bond": "C-H", "radicals_formed": "CC(=O)Nc1cccc(C=[C]CS(C)(=O)=O)c1 + [H] (hydrogen atom)", "bond_dissociation_enthalpy_kj_per_mol": 460}
{"bond": "C-C", "radicals_formed": "[CH]=Cc1cccc(NC(C)=O)c1 + [CH2]S(C)(=O)=O", "bond_dissociation_enthalpy_kj_per_mol": 441}
{"bond": "C-H", "radicals_formed": "[CH2]S(=O)(=O)CC=Cc1cccc(NC(C)=O)c1 + [H] (hydrogen atom)", "bond_dissociation_enthalpy_kj_per_mol": 437}
{"bond": "C-H", "radicals_formed": "CC(=O)Nc1cccc([C]=CCS(C)(=O)=O)c1 + [H] (hydrogen atom)", "bond_dissociation_enthalpy_kj_per_mol": 434}
{"bond": "C-H", "radicals_formed": "[CH2]C(=O)Nc1cccc(C=CCS(C)(=O)=O)c1 + [H] (hydrogen atom)", "bond_dissociation_enthalpy_kj_per_mol": 411}
{"bond": "N-H", "radicals_formed": "CC(=O)[N]c1cccc(C=CCS(C)(=O)=O)c1 + [H] (hydrogen atom)", "bond_dissociation_enthalpy_kj_per_mol": 405}
{"bond": "C-C", "radicals_formed": "[CH3] (methyl radical) + CS(=O)(=O)CC=Cc1cccc(N[C]=O)c1", "bond_dissociation_enthalpy_kj_per_mol": 369}
{"bond": "C-H", "radicals_formed": "CC(=O)Nc1cccc(C=C[CH]S(C)(=O)=O)c1 + [H] (hydrogen atom)", "bond_dissociation_enthalpy_kj_per_mol": 355}
{"bond": "C-N", "radicals_formed": "C[C]=O (acetyl radical) + CS(=O)(=O)CC=Cc1cccc([NH])c1", "bond_dissociation_enthalpy_kj_per_mol": 349}
{"bond": "C-S", "radicals_formed": "CC(=O)Nc1cccc(C=CC[S](=O)=O)c1 + [CH3] (methyl radical)", "bond_dissociation_enthalpy_kj_per_mol": 302}
{"bond": "C-S", "radicals_formed": "[CH2]C=Cc1cccc(NC(C)=O)c1 + C[S](=O)=O", "bond_dissociation_enthalpy_kj_per_mol": 226}

## CC(=O)Nc1cccc(C=CC[N+](=O)[O-])c1

{"bond": "C-C", "radicals_formed": "CC(=O)Nc1c[c]ccc1 + [CH]=CC[N+](=O)[O-]", "bond_dissociation_enthalpy_kj_per_mol": 493}
{"bond": "C-H", "radicals_formed": "CC(=O)Nc1[c]ccc(C=CC[N+](=O)[O-])c1 + [H] (hydrogen atom)", "bond_dissociation_enthalpy_kj_per_mol": 474}
{"bond": "C-H", "radicals_formed": "CC(=O)Nc1cc[c]c(C=CC[N+](=O)[O-])c1 + [H] (hydrogen atom)", "bond_dissociation_enthalpy_kj_per_mol": 473}
{"bond": "C-H", "radicals_formed": "CC(=O)Nc1c[c]cc(C=CC[N+](=O)[O-])c1 + [H] (hydrogen atom)", "bond_dissociation_enthalpy_kj_per_mol": 473}
{"bond": "C-H", "radicals_formed": "CC(=O)Nc1[c]c(C=CC[N+](=O)[O-])ccc1 + [H] (hydrogen atom)", "bond_dissociation_enthalpy_kj_per_mol": 467}
{"bond": "C-H", "radicals_formed": "CC(=O)Nc1cccc(C=[C]C[N+](=O)[O-])c1 + [H] (hydrogen atom)", "bond_dissociation_enthalpy_kj_per_mol": 465}
{"bond": "C-N", "radicals_formed": "CC([NH])=O + O=[N+]([O-])CC=Cc1c[c]ccc1", "bond_dissociation_enthalpy_kj_per_mol": 461}
{"bond": "C-H", "radicals_formed": "CC(=O)Nc1cccc([C]=CC[N+](=O)[O-])c1 + [H] (hydrogen atom)", "bond_dissociation_enthalpy_kj_per_mol": 438}
{"bond": "C-C", "radicals_formed": "[CH]=Cc1cccc(NC(C)=O)c1 + [CH2][N+](=O)[O-]", "bond_dissociation_enthalpy_kj_per_mol": 423}
{"bond": "C-H", "radicals_formed": "[CH2]C(=O)Nc1cccc(C=CC[N+](=O)[O-])c1 + [H] (hydrogen atom)", "bond_dissociation_enthalpy_kj_per_mol": 410}
{"bond": "N-H", "radicals_formed": "CC(=O)[N]c1cccc(C=CC[N+](=O)[O-])c1 + [H] (hydrogen atom)", "bond_dissociation_enthalpy_kj_per_mol": 405}
{"bond": "C-C", "radicals_formed": "[CH3] (methyl radical) + O=[C]Nc1cccc(C=CC[N+](=O)[O-])c1", "bond_dissociation_enthalpy_kj_per_mol": 369}
{"bond": "C-N", "radicals_formed": "C[C]=O (acetyl radical) + [NH]c1cccc(C=CC[N+](=O)[O-])c1", "bond_dissociation_enthalpy_kj_per_mol": 349}
{"bond": "C-H", "radicals_formed": "CC(=O)Nc1cccc(C=C[CH][N+](=O)[O-])c1 + [H] (hydrogen atom)", "bond_dissociation_enthalpy_kj_per_mol": 332}
{"bond": "C-N", "radicals_formed": "[CH2]C=Cc1cccc(NC(C)=O)c1 + O=[N+][O-]", "bond_dissociation_enthalpy_kj_per_mol": 174}

## CC(=O)OCC=Cc1cccc(C(C)(C)C)c1

{"bond": "C-C", "radicals_formed": "[CH]=CCOC(C)=O + CC(C)(C)c1c[c]ccc1", "bond_dissociation_enthalpy_kj_per_mol": 490}
{"bond": "C-H", "radicals_formed": "CC(=O)OCC=Cc1[c]ccc(C(C)(C)C)c1 + [H] (hydrogen atom)", "bond_dissociation_enthalpy_kj_per_mol": 472}
{"bond": "C-H", "radicals_formed": "CC(=O)OCC=Cc1c[c]cc(C(C)(C)C)c1 + [H] (hydrogen atom)", "bond_dissociation_enthalpy_kj_per_mol": 470}
{"bond": "C-H", "radicals_formed": "CC(=O)OCC=Cc1cc[c]c(C(C)(C)C)c1 + [H] (hydrogen atom)", "bond_dissociation_enthalpy_kj_per_mol": 467}
{"bond": "C-H", "radicals_formed": "CC(=O)OCC=Cc1[c]c(C(C)(C)C)ccc1 + [H] (hydrogen atom)", "bond_dissociation_enthalpy_kj_per_mol": 464}
{"bond": "C-H", "radicals_formed": "CC(=O)OC[C]=Cc1cccc(C(C)(C)C)c1 + [H] (hydrogen atom)", "bond_dissociation_enthalpy_kj_per_mol": 460}
{"bond": "C-H", "radicals_formed": "CC(=O)OCC=[C]c1cccc(C(C)(C)C)c1 + [H] (hydrogen atom)", "bond_dissociation_enthalpy_kj_per_mol": 433}
{"bond": "C-H", "radicals_formed": "[CH2]C(C)(C)c1cccc(C=CCOC(C)=O)c1 + [H] (hydrogen atom)", "bond_dissociation_enthalpy_kj_per_mol": 427}
{"bond": "C-C", "radicals_formed": "[CH2]OC(C)=O + [CH]=Cc1cccc(C(C)(C)C)c1", "bond_dissociation_enthalpy_kj_per_mol": 424}
{"bond": "C-O", "radicals_formed": "C[C]=O (acetyl radical) + CC(C)(C)c1cccc(C=CC[O])c1", "bond_dissociation_enthalpy_kj_per_mol": 419}
{"bond": "C-H", "radicals_formed": "[CH2]C(=O)OCC=Cc1cccc(C(C)(C)C)c1 + [H] (hydrogen atom)", "bond_dissociation_enthalpy_kj_per_mol": 413}
{"bond": "C-C", "radicals_formed": "CC(=O)OCC=Cc1c[c]ccc1 + C[C](C)C (tert-butyl radical)", "bond_dissociation_enthalpy_kj_per_mol": 412}
{"bond": "C-C", "radicals_formed": "[CH3] (methyl radical) + CC(C)(C)c1cccc(C=CCO[C]=O)c1", "bond_dissociation_enthalpy_kj_per_mol": 393}
{"bond": "C-H", "radicals_formed": "CC(=O)O[CH]C=Cc1cccc(C(C)(C)C)c1 + [H] (hydrogen atom)", "bond_dissociation_enthalpy_kj_per_mol": 331}
{"bond": "C-C", "radicals_formed": "C[C](C)c1cccc(C=CCOC(C)=O)c1 + [CH3] (methyl radical)", "bond_dissociation_enthalpy_kj_per_mol": 318}
{"bond": "C-O", "radicals_formed": "CC([O])=O + [CH2]C=Cc1cccc(C(C)(C)C)c1", "bond_dissociation_enthalpy_kj_per_mol": 290}

## CC(=O)OCC=Cc1cccc(C(C)=O)c1

{"bond": "C-C", "radicals_formed": "[CH]=CCOC(C)=O + CC(=O)c1c[c]ccc1", "bond_dissociation_enthalpy_kj_per_mol": 490}
{"bond": "C-H", "radicals_formed": "CC(=O)OCC=Cc1c[c]cc(C(C)=O)c1 + [H] (hydrogen atom)", "bond_dissociation_enthalpy_kj_per_mol": 471}
{"bond": "C-H", "radicals_formed": "CC(=O)OCC=Cc1cc[c]c(C(C)=O)c1 + [H] (hydrogen atom)", "bond_dissociation_enthalpy_kj_per_mol": 470}
{"bond": "C-H", "radicals_formed": "CC(=O)OCC=Cc1[c]ccc(C(C)=O)c1 + [H] (hydrogen atom)", "bond_dissociation_enthalpy_kj_per_mol": 470}
{"bond": "C-H", "radicals_formed": "CC(=O)OCC=Cc1[c]c(C(C)=O)ccc1 + [H] (hydrogen atom)", "bond_dissociation_enthalpy_kj_per_mol": 466}
{"bond": "C-H", "radicals_formed": "CC(=O)OC[C]=Cc1cccc(C(C)=O)c1 + [H] (hydrogen atom)", "bond_dissociation_enthalpy_kj_per_mol": 458}
{"bond": "C-H", "radicals_formed": "CC(=O)OCC=[C]c1cccc(C(C)=O)c1 + [H] (hydrogen atom)", "bond_dissociation_enthalpy_kj_per_mol": 432}
{"bond": "C-C", "radicals_formed": "[CH2]OC(C)=O + [CH]=Cc1cccc(C(C)=O)c1", "bond_dissociation_enthalpy_kj_per_mol": 423}
{"bond": "C-O", "radicals_formed": "C[C]=O (acetyl radical) + CC(=O)c1cccc(C=CC[O])c1", "bond_dissociation_enthalpy_kj_per_mol": 419}
{"bond": "C-H", "radicals_formed": "[CH2]C(=O)OCC=Cc1cccc(C(C)=O)c1 + [H] (hydrogen atom)", "bond_dissociation_enthalpy_kj_per_mol": 411}
{"bond": "C-C", "radicals_formed": "CC(=O)OCC=Cc1c[c]ccc1 + C[C]=O (acetyl radical)", "bond_dissociation_enthalpy_kj_per_mol": 408}
{"bond": "C-H", "radicals_formed": "[CH2]C(=O)c1cccc(C=CCOC(C)=O)c1 + [H] (hydrogen atom)", "bond_dissociation_enthalpy_kj_per_mol": 404}
{"bond": "C-C", "radicals_formed": "[CH3] (methyl radical) + CC(=O)c1cccc(C=CCO[C]=O)c1", "bond_dissociation_enthalpy_kj_per_mol": 393}
{"bond": "C-C", "radicals_formed": "CC(=O)OCC=Cc1cccc([C]=O)c1 + [CH3] (methyl radical)", "bond_dissociation_enthalpy_kj_per_mol": 355}
{"bond": "C-H", "radicals_formed": "CC(=O)O[CH]C=Cc1cccc(C(C)=O)c1 + [H] (hydrogen atom)", "bond_dissociation_enthalpy_kj_per_mol": 331}
{"bond": "C-O", "radicals_formed": "CC([O])=O + [CH2]C=Cc1cccc(C(C)=O)c1", "bond_dissociation_enthalpy_kj_per_mol": 290}